Calculated acidities of CC1CC(=O)N(Br)C1 (gas phase, 298.15 K, machine-learned potential, ±1.9 kJ/mol):

ion formed: atom; deprotonation enthalpy (kJ/mol)
CC1[CH-]C(=O)N(Br)C1: C; 1514.2